Reaction thermochemistry, computed (isolated molecules, 298.15 K, ±3 kJ/mol)

| reaction | heat of reaction (kJ/mol) | Gibbs energy of reaction (kJ/mol) | log10 K |
| --- | --- | --- | --- |
| Oc1n[nH]c(Cl)c1Cl + Cl (hydrogen chloride) -> Oc1cc(Cl)[nH]n1 + ClCl (chlorine) | 101 | 99 | -17.4 |
| O=[N+]([O-])c1c(O)n[nH]c1Cl + O (water) -> Oc1cc(Cl)[nH]n1 + O[N+](=O)[O-] (nitric acid) | 111 | 103 | -18.0 |